Conformers, calculated (isolated molecules, atoms numbered as in the SMILES, hydrogens last, ±0.4 kJ/mol)

N#COB(O)c1ncccc1S

{"conformer": "1", "shape": "C2-O3-B4-O5 171°; O3-B4-O5-H13 -173°; O3-B4-C6-N7 127°; C10-C11-S12-H17 -93°", "energy_above_the_lowest_kj_per_mol": 0.00}
{"conformer": "2", "shape": "C2-O3-B4-O5 0°; O3-B4-O5-H13 -180°; O3-B4-C6-N7 -7°; C10-C11-S12-H17 98°", "energy_above_the_lowest_kj_per_mol": 2.10}
{"conformer": "3", "shape": "C2-O3-B4-O5 0°; O3-B4-O5-H13 -180°; O3-B4-C6-N7 0°; C10-C11-S12-H17 -83°", "energy_above_the_lowest_kj_per_mol": 2.20}
{"conformer": "4", "shape": "C2-O3-B4-O5 -167°; O3-B4-O5-H13 177°; O3-B4-C6-N7 27°; C10-C11-S12-H17 -122°", "energy_above_the_lowest_kj_per_mol": 5.19}
{"conformer": "5", "shape": "C2-O3-B4-O5 169°; O3-B4-O5-H13 -173°; O3-B4-C6-N7 131°; C10-C11-S12-H17 75°", "energy_above_the_lowest_kj_per_mol": 5.76}

17
N#COB(O)c1ncccc1S conformer 1, 0.00 kJ/mol
N 0.4366 -1.4008 3.1641
C -0.5464 -1.2876 2.5593
O -1.6622 -1.1869 1.9288
B -1.7261 -0.7069 0.6113
O -2.9362 -0.8543 0.0611
C -0.4862 -0.1551 -0.1865
N -0.3484 -0.7586 -1.3857
C 0.6798 -0.4071 -2.1559
C 1.6040 0.5677 -1.7963
C 1.4366 1.2274 -0.5893
C 0.3773 0.8613 0.2374
S 0.0420 1.7812 1.7238
H -2.9317 -0.6176 -0.8694
H 0.7610 -0.9204 -3.1048
H 2.4190 0.8173 -2.4596
H 2.1046 2.0207 -0.2853
H 0.7762 1.0195 2.5470

17
N#COB(O)c1ncccc1S conformer 2, 2.10 kJ/mol
N -1.9311 1.3682 -4.3775
C -1.3657 0.8987 -3.4819
O -0.6925 0.3289 -2.5369
B -0.9054 0.6807 -1.2030
O -1.8242 1.6176 -0.9493
C -0.0206 -0.1051 -0.1575
N 0.7040 -1.1093 -0.6929
C 1.4605 -1.8582 0.1029
C 1.5508 -1.6685 1.4776
C 0.8219 -0.6377 2.0441
C 0.0327 0.1622 1.2210
S -0.9173 1.4603 2.0023
H -1.9036 1.8049 -0.0037
H 2.0185 -2.6489 -0.3816
H 2.1758 -2.3094 2.0821
H 0.8566 -0.4425 3.1066
H -0.0604 2.4580 1.7476

17
N#COB(O)c1ncccc1S conformer 3, 2.20 kJ/mol
N 0.3482 -0.3343 4.9732
C 0.0503 -0.3068 3.8538
O -0.3598 -0.3044 2.6280
B 0.4980 0.0730 1.5933
O 1.7423 0.4315 1.9232
C -0.1393 0.0163 0.1493
N -1.4248 -0.3963 0.1317
C -2.0605 -0.4877 -1.0309
C -1.4761 -0.1700 -2.2532
C -0.1628 0.2635 -2.2554
C 0.5223 0.3478 -1.0446
S 2.2067 0.9466 -1.0842
H 2.2670 0.6842 1.1507
H -3.0870 -0.8272 -0.9839
H -2.0395 -0.2534 -3.1708
H 0.3366 0.5383 -3.1735
H 2.7784 -0.2209 -1.4066

17
N#COB(O)c1ncccc1S conformer 4, 5.19 kJ/mol
N 2.1995 -2.4751 -2.0229
C 1.5518 -2.5293 -1.0636
O 0.9064 -2.7038 0.0396
B 0.2446 -1.7107 0.7616
O -0.1009 -2.1057 1.9940
C -0.0858 -0.3148 0.1131
N -0.2216 -0.3719 -1.2249
C -0.5720 0.7265 -1.8885
C -0.7945 1.9496 -1.2667
C -0.6461 2.0293 0.1088
C -0.2921 0.8832 0.8149
S -0.2027 0.9984 2.5905
H -0.5195 -1.3982 2.4979
H -0.6765 0.6206 -2.9600
H -1.0695 2.8172 -1.8481
H -0.7975 2.9610 0.6353
H 1.0763 0.6236 2.7190

CC#CC[C@@H](F)c1ccc(OC)cc1

{"conformer": "1", "shape": "C3-C4-C5-F6 174°; C4-C5-C7-C8 102°; C9-C10-O11-C12 -1°", "energy_above_the_lowest_kj_per_mol": 0.00}
{"conformer": "2", "shape": "C3-C4-C5-F6 175°; C4-C5-C7-C8 97°; C9-C10-O11-C12 180°", "energy_above_the_lowest_kj_per_mol": 0.25}
{"conformer": "3", "shape": "C3-C4-C5-F6 64°; C4-C5-C7-C8 -89°; C9-C10-O11-C12 -1°", "energy_above_the_lowest_kj_per_mol": 3.19}
{"conformer": "4", "shape": "C3-C4-C5-F6 -64°; C4-C5-C7-C8 86°; C9-C10-O11-C12 -180°", "energy_above_the_lowest_kj_per_mol": 3.58}

CC(=O)Oc1cccc(/C=C/N(C)C)c1

{"conformer": "1", "shape": "C1-C2-O4-C5 178°; C2-O4-C5-C6 126°; C8-C9-C10-C11 -158°; C10-C11-N12-C13 -148°", "energy_above_the_lowest_kj_per_mol": 0.00}
{"conformer": "2", "shape": "C1-C2-O4-C5 180°; C2-O4-C5-C6 62°; C8-C9-C10-C11 161°; C10-C11-N12-C13 7°", "energy_above_the_lowest_kj_per_mol": 1.49}
{"conformer": "3", "shape": "C1-C2-O4-C5 -180°; C2-O4-C5-C6 85°; C8-C9-C10-C11 -155°; C10-C11-N12-C13 -146°", "energy_above_the_lowest_kj_per_mol": 1.51}
{"conformer": "4", "shape": "C1-C2-O4-C5 -179°; C2-O4-C5-C6 -123°; C8-C9-C10-C11 -22°; C10-C11-N12-C13 7°", "energy_above_the_lowest_kj_per_mol": 1.64}
{"conformer": "5", "shape": "C1-C2-O4-C5 180°; C2-O4-C5-C6 65°; C8-C9-C10-C11 -23°; C10-C11-N12-C13 6°", "energy_above_the_lowest_kj_per_mol": 1.78}

CC(=O)Oc1cccc(/C=C\N(C)C)c1

{"conformer": "1", "shape": "C1-C2-O4-C5 -180°; C2-O4-C5-C6 123°; C8-C9-C10-C11 -160°; C10-C11-N12-C13 55°", "energy_above_the_lowest_kj_per_mol": 0.00}
{"conformer": "2", "shape": "C1-C2-O4-C5 180°; C2-O4-C5-C6 60°; C8-C9-C10-C11 160°; C10-C11-N12-C13 173°", "energy_above_the_lowest_kj_per_mol": 5.05}
{"conformer": "3", "shape": "C1-C2-O4-C5 179°; C2-O4-C5-C6 112°; C8-C9-C10-C11 -26°; C10-C11-N12-C13 174°", "energy_above_the_lowest_kj_per_mol": 5.55}
{"conformer": "4", "shape": "C1-C2-O4-C5 180°; C2-O4-C5-C6 63°; C8-C9-C10-C11 24°; C10-C11-N12-C13 56°", "energy_above_the_lowest_kj_per_mol": 6.03}
{"conformer": "5", "shape": "C1-C2-O4-C5 179°; C2-O4-C5-C6 122°; C8-C9-C10-C11 28°; C10-C11-N12-C13 52°", "energy_above_the_lowest_kj_per_mol": 6.03}

O=C1N[C@@H](c2ccc(Cl)cc2)[C@H]1C1CCC1

{"conformer": "1", "shape": "N3-C4-C5-C6 5°; C4-C12-C13-C14 63°", "energy_above_the_lowest_kj_per_mol": 0.00}
{"conformer": "2", "shape": "N3-C4-C5-C6 -160°; C4-C12-C13-C14 -82°", "energy_above_the_lowest_kj_per_mol": 3.63}
{"conformer": "3", "shape": "N3-C4-C5-C6 -177°; C4-C12-C13-C14 171°", "energy_above_the_lowest_kj_per_mol": 5.82}

N[C@@H](Cc1ccncc1)Oc1ccccc1

{"conformer": "1", "shape": "H17-N1-C2-C3 -180°; N1-C2-C3-C4 56°; C2-C3-C4-C5 83°; N1-C2-O10-C11 67°; C2-O10-C11-C12 14°", "energy_above_the_lowest_kj_per_mol": 0.00}
{"conformer": "2", "shape": "H17-N1-C2-C3 -61°; N1-C2-C3-C4 58°; C2-C3-C4-C5 83°; N1-C2-O10-C11 167°; C2-O10-C11-C12 168°", "energy_above_the_lowest_kj_per_mol": 0.95}
{"conformer": "3", "shape": "H17-N1-C2-C3 179°; N1-C2-C3-C4 57°; C2-C3-C4-C5 85°; N1-C2-O10-C11 164°; C2-O10-C11-C12 -8°", "energy_above_the_lowest_kj_per_mol": 0.98}
{"conformer": "4", "shape": "H17-N1-C2-C3 -60°; N1-C2-C3-C4 -171°; C2-C3-C4-C5 91°; N1-C2-O10-C11 72°; C2-O10-C11-C12 9°", "energy_above_the_lowest_kj_per_mol": 2.27}
{"conformer": "5", "shape": "H17-N1-C2-C3 178°; N1-C2-C3-C4 -84°; C2-C3-C4-C5 62°; N1-C2-O10-C11 162°; C2-O10-C11-C12 -180°", "energy_above_the_lowest_kj_per_mol": 4.56}